Enthalpies of homolysis, computed (isolated molecules, 298.15 K, from a machine-learned potential, ±1.8 kJ/mol):

CC(O)CBr:

bond: radicals formed | enthalpy of homolysis (kJ/mol)
- O-H: CC([O])CBr + [H] (hydrogen atom) | 452
- C-H: [CH2]C(O)CBr + [H] (hydrogen atom) | 430
- C-H: CC(O)[CH]Br + [H] (hydrogen atom) | 421
- C-O: C[CH]CBr + [OH] (hydroxyl radical) | 391
- C-H: C[C](O)CBr + [H] (hydrogen atom) | 375
- C-C: C[CH]O + [CH2]Br | 368
- C-C: [CH3] (methyl radical) + O[CH]CBr | 353
- C-Br: [CH2]C(C)O + [Br] (bromine atom) | 306

CC(O)CC(F)(F)F:

- C-F: CC(O)C[C](F)F + [F] (fluorine atom) | 533
- O-H: CC([O])CC(F)(F)F + [H] (hydrogen atom) | 452
- C-H: CC(O)[CH]C(F)(F)F + [H] (hydrogen atom) | 434
- C-H: [CH2]C(O)CC(F)(F)F + [H] (hydrogen atom) | 433
- C-C: [CH2]C(C)O + F[C](F)F | 426
- C-O: C[CH]CC(F)(F)F + [OH] (hydroxyl radical) | 399
- C-H: C[C](O)CC(F)(F)F + [H] (hydrogen atom) | 395
- C-C: C[CH]O + [CH2]C(F)(F)F | 375
- C-C: [CH3] (methyl radical) + O[CH]CC(F)(F)F | 366

CC(O)CS:

- O-H: CC([O])CS + [H] (hydrogen atom) | 450
- C-H: [CH2]C(O)CS + [H] (hydrogen atom) | 430
- C-O: C[CH]CS + [OH] (hydroxyl radical) | 403
- C-H: CC(O)[CH]S + [H] (hydrogen atom) | 397
- C-H: C[C](O)CS + [H] (hydrogen atom) | 391
- S-H: CC(O)C[S] + [H] (hydrogen atom) | 365
- C-C: [CH3] (methyl radical) + O[CH]CS | 363
- C-C: C[CH]O + [CH2]S | 344
- C-S: [CH2]C(C)O + [SH] (sulfanyl radical) | 323

CC(S)CBr:

- C-H: [CH2]C(S)CBr + [H] (hydrogen atom) | 425
- C-H: CC(S)[CH]Br + [H] (hydrogen atom) | 412
- C-H: C[C](S)CBr + [H] (hydrogen atom) | 376
- S-H: CC([S])CBr + [H] (hydrogen atom) | 368
- C-C: C[CH]S + [CH2]Br | 352
- C-C: [CH3] (methyl radical) + S[CH]CBr | 343
- C-S: C[CH]CBr + [SH] (sulfanyl radical) | 296
- C-Br: [CH2]C(C)S + [Br] (bromine atom) | 295

CC(S)CC(=O)O:

- O-H: CC(S)CC([O])=O + [H] (hydrogen atom) | 462
- C-O: CC(S)C[C]=O + [OH] (hydroxyl radical) | 460
- C-H: [CH2]C(S)CC(=O)O + [H] (hydrogen atom) | 425
- C-H: C[C](S)CC(=O)O + [H] (hydrogen atom) | 395
- C-H: CC(S)[CH]C(=O)O + [H] (hydrogen atom) | 391
- C-C: [CH2]C(C)S + O=[C]O | 387
- S-H: CC([S])CC(=O)O + [H] (hydrogen atom) | 370
- C-C: [CH3] (methyl radical) + O=C(O)C[CH]S | 357
- C-C: C[CH]S + [CH2]C(=O)O | 337
- C-S: C[CH]CC(=O)O + [SH] (sulfanyl radical) | 311

CC(S)CC(F)(F)F:

- C-F: CC(S)C[C](F)F + [F] (fluorine atom) | 530
- C-H: [CH2]C(S)CC(F)(F)F + [H] (hydrogen atom) | 421
- C-H: CC(S)[CH]C(F)(F)F + [H] (hydrogen atom) | 418
- C-C: [CH2]C(C)S + F[C](F)F | 413
- C-H: C[C](S)CC(F)(F)F + [H] (hydrogen atom) | 385
- S-H: CC([S])CC(F)(F)F + [H] (hydrogen atom) | 368
- C-C: C[CH]S + [CH2]C(F)(F)F | 356
- C-C: [CH3] (methyl radical) + FC(F)(F)C[CH]S | 349
- C-S: C[CH]CC(F)(F)F + [SH] (sulfanyl radical) | 302

CC(S)CC(N)=O:

- N-H: CC(S)CC([NH])=O + [H] (hydrogen atom) | 472
- C-H: [CH2]C(S)CC(N)=O + [H] (hydrogen atom) | 426
- C-N: CC(S)C[C]=O + [NH2] (amino radical) | 417
- C-H: CC(S)[CH]C(N)=O + [H] (hydrogen atom) | 392
- C-H: C[C](S)CC(N)=O + [H] (hydrogen atom) | 390
- S-H: CC([S])CC(N)=O + [H] (hydrogen atom) | 371
- C-C: [CH2]C(C)S + N[C]=O | 365
- C-C: [CH3] (methyl radical) + NC(=O)C[CH]S | 353
- C-C: C[CH]S + [CH2]C(N)=O | 340
- C-S: C[CH]CC(N)=O + [SH] (sulfanyl radical) | 313

CC(S)CC1CC1:

- C-H: CC(S)CC1[CH]C1 + [H] (hydrogen atom) | 455
- C-H: CC(S)C[C]1CC1 + [H] (hydrogen atom) | 444
- C-H: [CH2]C(S)CC1CC1 + [H] (hydrogen atom) | 421
- C-C: [CH2]C(C)S + [CH]1CC1 | 409
- C-H: CC(S)[CH]C1CC1 + [H] (hydrogen atom) | 406
- C-H: C[C](S)CC1CC1 + [H] (hydrogen atom) | 388
- S-H: CC([S])CC1CC1 + [H] (hydrogen atom) | 367
- C-C: [CH3] (methyl radical) + S[CH]CC1CC1 | 351
- C-C: C[CH]S + [CH2]C1CC1 | 338
- C-S: C[CH]CC1CC1 + [SH] (sulfanyl radical) | 311